Computed electron affinities of radicals (gas phase, 298.15 K, ±2 kJ/mol)

| radical | anion | electron affinity (kJ/mol) |
| --- | --- | --- |
| [CH2]C(=O)OCC(=O)CO | [CH2-]C(=O)OCC(=O)CO | 226.5 |
| CC(=O)O[CH]C(=O)CO | CC(=O)O[CH-]C(=O)CO | 218.9 |
| CC(=O)OCC(=O)[CH]O | CC(=O)OCC(=O)[CH-]O | 173.2 |
| CC(=O)OCC(=O)C[O] | CC(=O)OCC(=O)C[O-] | 248.4 |
| CC(C)(C)[CH]C(=O)CS | CC(C)(C)[CH-]C(=O)CS | 216.5 |
| CC(C)(C)CC(=O)[CH]S | CC(C)(C)CC(=O)[CH-]S | 176.0 |
| CC(C)(C)CC(=O)C[S] | CC(C)(C)CC(=O)C[S-] | 246.7 |